Computed conformers (isolated molecules, atoms numbered as in the SMILES, hydrogens last, ±0.1 kcal/mol):

C=CC(C=C)N/C=C/Cc1ccccc1

conformer: shape | ΔE (kcal/mol)
1: C1-C2-C3-C4 111°; C2-C3-C4-C5 115°; C2-C3-N6-C7 -81°; C3-N6-C7-C8 16°; C7-C8-C9-C10 -118° | 0.00
2: C1-C2-C3-C4 -10°; C2-C3-C4-C5 116°; C2-C3-N6-C7 -168°; C3-N6-C7-C8 15°; C7-C8-C9-C10 119° | 0.44
3: C1-C2-C3-C4 133°; C2-C3-C4-C5 116°; C2-C3-N6-C7 -169°; C3-N6-C7-C8 16°; C7-C8-C9-C10 120° | 0.60
4: C1-C2-C3-C4 -112°; C2-C3-C4-C5 9°; C2-C3-N6-C7 -66°; C3-N6-C7-C8 -13°; C7-C8-C9-C10 118° | 0.77
5: C1-C2-C3-C4 106°; C2-C3-C4-C5 112°; C2-C3-N6-C7 -176°; C3-N6-C7-C8 141°; C7-C8-C9-C10 -116° | 0.92

C=CC(C=C)N/C=C\Cc1ccccc1

1: C1-C2-C3-C4 -8°; C2-C3-C4-C5 119°; C2-C3-N6-C7 -169°; C3-N6-C7-C8 -148°; C7-C8-C9-C10 55° | 0.00
2: C1-C2-C3-C4 -128°; C2-C3-C4-C5 -118°; C2-C3-N6-C7 167°; C3-N6-C7-C8 149°; C7-C8-C9-C10 -53° | 0.07
3: C1-C2-C3-C4 110°; C2-C3-C4-C5 112°; C2-C3-N6-C7 -173°; C3-N6-C7-C8 152°; C7-C8-C9-C10 -49° | 0.47
4: C1-C2-C3-C4 -129°; C2-C3-C4-C5 14°; C2-C3-N6-C7 154°; C3-N6-C7-C8 147°; C7-C8-C9-C10 -57° | 0.88
5: C1-C2-C3-C4 107°; C2-C3-C4-C5 111°; C2-C3-N6-C7 -178°; C3-N6-C7-C8 147°; C7-C8-C9-C10 91° | 1.09

C=CC(C=C)C[C@@H](C=C)c1ccco1

1: C1-C2-C3-C4 114°; C2-C3-C4-C5 119°; C2-C3-C6-C7 63°; C3-C6-C7-C8 65°; C6-C7-C8-C9 -120° | 0.00
2: C1-C2-C3-C4 118°; C2-C3-C4-C5 -9°; C2-C3-C6-C7 64°; C3-C6-C7-C8 64°; C6-C7-C8-C9 -117° | 0.08
3: C1-C2-C3-C4 122°; C2-C3-C4-C5 -121°; C2-C3-C6-C7 177°; C3-C6-C7-C8 177°; C6-C7-C8-C9 3° | 0.16
4: C1-C2-C3-C4 114°; C2-C3-C4-C5 118°; C2-C3-C6-C7 64°; C3-C6-C7-C8 65°; C6-C7-C8-C9 -118° | 0.22
5: C1-C2-C3-C4 -119°; C2-C3-C4-C5 -114°; C2-C3-C6-C7 175°; C3-C6-C7-C8 178°; C6-C7-C8-C9 3° | 0.26

C=CC/C=C/CO[C@@H](C=C)[C@H]1CO1

1: C1-C2-C3-C4 1°; C2-C3-C4-C5 123°; C4-C5-C6-O7 12°; C5-C6-O7-C8 80°; C6-O7-C8-C9 83° | 0.00
2: C1-C2-C3-C4 -13°; C2-C3-C4-C5 115°; C4-C5-C6-O7 125°; C5-C6-O7-C8 -67°; C6-O7-C8-C9 165° | 0.18
3: C1-C2-C3-C4 1°; C2-C3-C4-C5 123°; C4-C5-C6-O7 11°; C5-C6-O7-C8 82°; C6-O7-C8-C9 86° | 0.31
4: C1-C2-C3-C4 117°; C2-C3-C4-C5 114°; C4-C5-C6-O7 -124°; C5-C6-O7-C8 179°; C6-O7-C8-C9 147° | 0.84
5: C1-C2-C3-C4 117°; C2-C3-C4-C5 116°; C4-C5-C6-O7 -2°; C5-C6-O7-C8 175°; C6-O7-C8-C9 146° | 0.90

C=CC/C=C\CO[C@@H](C=C)[C@@H]1CO1

1: C1-C2-C3-C4 127°; C2-C3-C4-C5 -126°; C4-C5-C6-O7 119°; C5-C6-O7-C8 -73°; C6-O7-C8-C9 160° | 0.00
2: C1-C2-C3-C4 -9°; C2-C3-C4-C5 102°; C4-C5-C6-O7 119°; C5-C6-O7-C8 -73°; C6-O7-C8-C9 159° | 0.11
3: C1-C2-C3-C4 119°; C2-C3-C4-C5 124°; C4-C5-C6-O7 -119°; C5-C6-O7-C8 76°; C6-O7-C8-C9 73° | 1.43
4: C1-C2-C3-C4 118°; C2-C3-C4-C5 -92°; C4-C5-C6-O7 -130°; C5-C6-O7-C8 -173°; C6-O7-C8-C9 170° | 1.66
5: C1-C2-C3-C4 -122°; C2-C3-C4-C5 107°; C4-C5-C6-O7 114°; C5-C6-O7-C8 176°; C6-O7-C8-C9 166° | 2.33

C=CC/C=C\CO[C@@H](C=C)[C@H]1CO1

1: C1-C2-C3-C4 122°; C2-C3-C4-C5 -114°; C4-C5-C6-O7 113°; C5-C6-O7-C8 -64°; C6-O7-C8-C9 151° | 0.00
2: C1-C2-C3-C4 -10°; C2-C3-C4-C5 121°; C4-C5-C6-O7 -117°; C5-C6-O7-C8 76°; C6-O7-C8-C9 74° | 0.21
3: C1-C2-C3-C4 114°; C2-C3-C4-C5 120°; C4-C5-C6-O7 -111°; C5-C6-O7-C8 71°; C6-O7-C8-C9 80° | 1.13
4: C1-C2-C3-C4 10°; C2-C3-C4-C5 -105°; C4-C5-C6-O7 -113°; C5-C6-O7-C8 71°; C6-O7-C8-C9 82° | 1.14
5: C1-C2-C3-C4 116°; C2-C3-C4-C5 104°; C4-C5-C6-O7 118°; C5-C6-O7-C8 -67°; C6-O7-C8-C9 151° | 1.21